Calculated heats of reaction (isolated molecules, 298.15 K, ±0.8 kcal/mol)

reaction,reaction enthalpy (kcal/mol)
CC(=O)C1CCC(=O)C(S(C)(=O)=O)C1 + O -> CC(=O)C1CCC(O)(O)C(S(C)(=O)=O)C1,-9.5
CC(=O)C1CCC(=O)C(S(C)(=O)=O)C1 + ClCl -> CC(=O)C1(Cl)CCC(=O)C(S(C)(=O)=O)C1 + Cl,-27.8
CC(=O)C1CCC(=O)C(S(C)(=O)=O)C1 + ClCl -> CS(=O)(=O)C1CC(C(=O)CCl)CCC1=O + Cl,-24.5
CC(=O)C1CCC(=O)C(S(C)(=O)=O)C1 + [H][H] -> CC(=O)C1CCC(O)C(S(C)(=O)=O)C1,-18.7
CC(=O)C1CCC(=O)C(S(C)(=O)=O)C1 + O -> CC(O)(O)C1CCC(=O)C(S(C)(=O)=O)C1,-4.7
CC(=O)C1CCC(=O)C(S(C)(=O)=O)C1 + [H][H] -> CC(O)C1CCC(=O)C(S(C)(=O)=O)C1,-11.7
CC(=O)C1CCC(=O)C(S(C)(=O)=O)C1 + CN -> CN=C1CCC(C(C)=O)CC1S(C)(=O)=O + O,0.0
CC(=O)C1CCC(=O)C(S(C)(=O)=O)C1 + NO -> CC(=NO)C1CCC(=O)C(S(C)(=O)=O)C1 + O,-8.3
CC(=O)C1CCC(=O)C([N+](=O)[O-])C1 + C#N -> CC(=O)C1CCC(O)(C#N)C([N+](=O)[O-])C1,-14.7
CC(=O)C1CCC(=O)C([N+](=O)[O-])C1 + CN -> CN=C1CCC(C(C)=O)CC1[N+](=O)[O-] + O,-3.4
CC(=O)C1CCC(=O)C([N+](=O)[O-])C1 + 3 [H][H] -> CC(=O)C1CCC(=O)C(N)C1 + 2 O,-107.8
CC(=O)C1CCC(=O)C([N+](=O)[O-])C1 + CN -> CN=C(C)C1CCC(=O)C([N+](=O)[O-])C1 + O,-2.1
CC(=O)C1CCC(=O)C([N+](=O)[O-])C1 + CO -> COC1(O)CCC(C(C)=O)CC1[N+](=O)[O-],-14.9
CC(=O)C1CCC(=O)C([N+](=O)[O-])C1 + CO -> COC(C)(O)C1CCC(=O)C([N+](=O)[O-])C1,-8.9
CC(=O)C1CCC(=O)C([N+](=O)[O-])C1 + ClCl -> CC(=O)C1CC([N+](=O)[O-])C(=O)CC1Cl + Cl,-29.9
CC(=O)C1CCC(=O)C([N+](=O)[O-])C1 + NO -> CC(=O)C1CCC(=NO)C([N+](=O)[O-])C1 + O,-13.7
CC(=O)C1CCC(=O)C(c2ccccc2)C1 + [H][H] -> CC(O)C1CCC(=O)C(c2ccccc2)C1,-13.7
CC(=O)C1CCC(=O)C(c2ccccc2)C1 + CO -> COC1(O)CCC(C(C)=O)CC1c1ccccc1,-12.8
CC(=O)C1CCC(=O)C(c2ccccc2)C1 + O[N+](=O)[O-] -> CC(=O)C1CCC(=O)C(c2ccccc2[N+](=O)[O-])C1 + O,-29.1
CC(=O)C1CCC(=O)C(c2ccccc2)C1 + ClCl -> CC(=O)C1CCC(=O)C(c2ccc(Cl)cc2)C1 + Cl,-29.5
CC(=O)C1CCC(=O)C(c2ccccc2)C1 + CO -> COC(C)(O)C1CCC(=O)C(c2ccccc2)C1,-8.0
CC(=O)C1CCC(=O)C(c2ccccc2)C1 + O[N+](=O)[O-] -> CC(=O)C1CCC(=O)C(c2cccc([N+](=O)[O-])c2)C1 + O,-30.7
CC(=O)C1CCC(=O)C(c2ccccc2)C1 + ClCl -> CC(=O)C1CC(c2ccccc2)C(=O)CC1Cl + Cl,-30.5
CC(=O)C1CCC(=O)C(c2ccccc2)C1 + CN -> CN=C(C)C1CCC(=O)C(c2ccccc2)C1 + O,-0.6
CC(=O)C1CCC(=O)CC1 + CO -> COC1(O)CCC(C(C)=O)CC1,-10.9
CC(=O)C1CCC(=O)CC1 + C#N -> CC(=O)C1CCC(O)(C#N)CC1,-12.4
CC(=O)C1CCC(=O)CC1 + NO -> CC(=O)C1CCC(=NO)CC1 + O,-11.1
CC(=O)C1CCC(=O)CC1 + ClCl -> O=C1CCC(C(=O)CCl)CC1 + Cl,-24.5
CC(=O)C1CCC(=O)CC1 + ClCl -> CC(=O)C1CCC(=O)CC1Cl + Cl,-30.8
CC(=O)C1CCC(=O)CC1 + C#N -> CC(O)(C#N)C1CCC(=O)CC1,-10.3
CC(=O)C1CCC(=O)CC1 + [H][H] -> CC(=O)C1CCC(O)CC1,-15.4
CC(=O)C1CCC(=O)CC1 + [H][H] -> CC(O)C1CCC(=O)CC1,-13.5
CC(=O)C1CCCCC1=O + CO -> COC(C)(O)C1CCCCC1=O,-10.4
CC(=O)C1CCCCC1=O + NO -> CC(=NO)C1CCCCC1=O + O,-11.1
CC(=O)C1CCCCC1=O + O -> CC(O)(O)C1CCCCC1=O,-7.4
CC(=O)C1CCCCC1=O + NO -> CC(=O)C1CCCCC1=NO + O,-12.2
CC(=O)C1CCCCC1=O + C -> CC + O=CC1CCCCC1=O,10.3
CC(=O)C1CCCCC1=O + [H][H] -> CC(O)C1CCCCC1=O,-16.6
CC(=O)C1CCCCC1=O + CN -> CN=C(C)C1CCCCC1=O + O,-1.0
CC(=O)C1CCCCC1=O + ClCl -> O=C(CCl)C1CCCCC1=O + Cl,-26.1